Geometry and vibrations, calculated (gas phase, Å, at the energy minimum)

CCN1CC[C@H]([C@H](NC)NC(=O)OC)S[C@H]1CCO, C12H25N3O3S

44
CCN1CC[C@H]([C@H](NC)NC(=O)OC)S[C@H]1CCO C12H25N3O3S
H -1.019 2.444 -4.211
C 1.889 -0.081 -1.806
H 0.744 2.242 3.859
H 0.940 -1.520 -3.755
C -0.955 1.452 -3.766
N -0.934 -0.288 2.562
H 1.802 -0.287 2.815
H 2.057 1.287 4.546
C 0.454 -0.159 0.568
H 3.431 -1.442 -1.271
C -2.084 0.290 2.988
O -2.819 -0.602 3.688
H -1.584 -0.596 0.075
H -1.858 1.301 -3.177
S 1.901 0.693 -0.131
C 0.137 0.471 1.925
H -4.687 0.215 3.296
H -1.369 -0.623 -2.351
H 0.233 2.037 -2.064
H 3.204 -3.017 -3.107
H -0.209 -1.712 -1.640
C -0.743 -0.060 -0.369
C 1.110 1.228 4.016
H -4.543 -0.903 4.679
H 2.587 0.551 -2.361
O -2.426 1.430 2.771
H -1.038 0.988 -0.455
H -0.276 1.469 1.769
C 2.669 -2.071 -3.174
H 3.291 -1.383 -3.760
O 1.453 -2.338 -3.844
C -0.466 -0.657 -1.745
H 0.709 -1.214 0.726
H 1.837 -2.169 -1.197
H 1.157 1.694 -3.515
C 2.467 -1.495 -1.778
C 0.303 1.360 -2.923
C -4.074 -0.088 4.141
H -0.939 0.716 -4.570
H -0.753 -1.226 2.878
N 0.610 -0.010 -2.500
H 0.386 0.704 4.650
N 1.326 0.601 2.724
H -3.922 0.767 4.795

Vibrational wavenumbers, cm⁻¹: 8, 26, 38, 47, 63, 76, 100, 114, 120, 131, 146, 154, 160, 197, 210, 218, 229, 240, 271, 286, 318, 337, 340, 361, 390, 428, 438, 452, 496, 503, 510, 527, 572, 634, 692, 701, 719, 733, 764, 773, 788, 819, 869, 905, 921, 944, 967, 969, 1006, 1024, 1044, 1060, 1079, 1087, 1106, 1107, 1122, 1138, 1148, 1156, 1159, 1186, 1190, 1199, 1205, 1214, 1225, 1228, 1246, 1266, 1287, 1289, 1302, 1320, 1338, 1362, 1375, 1379, 1390, 1395, 1396, 1402, 1412, 1432, 1461, 1470, 1474, 1479, 1485, 1496, 1496, 1500, 1503, 1506, 1512, 1518, 1522, 1530, 1530, 1547, 1789, 2979, 2993, 2994, 3002, 3036, 3043, 3044, 3050, 3062, 3064, 3065, 3085, 3086, 3089, 3090, 3100, 3112, 3122, 3124, 3133, 3148, 3176, 3529, 3630, 3640
Zero-point energy: 10.488 eV
Entropy at 298.15 K (vibrations below 60 cm^-1 counted as 60): 641.4 J/(mol K)
Rotational constants (GHz): 0.552, 0.172, 0.156

CCN1CC[C@H]([C@H](NC)NC(=O)OC)S[C@@H]1CCO, C12H25N3O3S

44
CCN1CC[C@H]([C@H](NC)NC(=O)OC)S[C@@H]1CCO C12H25N3O3S
O 2.033 -0.981 3.081
H 2.037 0.270 0.999
H -1.844 2.891 -4.197
H -3.179 1.757 -2.418
S 0.203 1.063 -1.075
C 2.912 -3.247 4.073
C 1.954 -0.532 0.255
N 2.268 -1.764 0.949
N -2.376 0.416 -0.350
H -1.552 -0.159 -2.137
C -2.100 1.898 -2.310
C -1.936 -0.825 0.278
H -2.030 -1.622 -0.465
C 4.192 0.110 -0.409
H 3.574 -2.506 4.513
H 4.845 0.201 -1.274
H 1.930 -3.163 4.534
C -1.570 0.727 -1.499
H -1.802 2.283 0.457
C 2.347 -1.849 2.297
H -0.297 -1.782 1.266
N 2.896 -0.400 -0.835
H 2.641 -2.518 0.398
H -2.412 1.130 1.611
H 0.450 -1.320 -1.051
H -0.386 2.095 -3.605
H -4.140 2.557 -0.468
C 0.520 -0.547 -0.278
C -0.505 -0.809 0.815
C -3.960 2.120 0.513
C -1.466 2.002 -3.687
O -1.688 0.839 -4.473
O 2.820 -3.062 2.660
H -2.630 -1.057 1.086
H -4.084 2.904 1.261
H 2.500 0.200 -1.546
H -0.393 -0.059 1.600
H 4.650 -0.594 0.285
H 3.312 -4.245 4.208
C -2.568 1.516 0.603
H -2.626 0.783 -4.665
H 4.127 1.084 0.090
H -4.717 1.356 0.683
H -1.949 2.839 -1.774

Vibrational wavenumbers, cm⁻¹: 25, 29, 38, 50, 60, 68, 88, 90, 120, 130, 142, 150, 162, 182, 197, 216, 227, 234, 268, 284, 287, 316, 328, 347, 359, 392, 409, 441, 470, 487, 508, 531, 557, 563, 624, 653, 724, 748, 785, 791, 794, 800, 868, 898, 912, 946, 965, 1005, 1017, 1031, 1039, 1066, 1076, 1097, 1103, 1108, 1116, 1132, 1144, 1149, 1168, 1174, 1175, 1190, 1210, 1218, 1225, 1234, 1251, 1254, 1273, 1284, 1314, 1322, 1357, 1365, 1376, 1382, 1390, 1395, 1400, 1406, 1414, 1424, 1426, 1459, 1473, 1474, 1481, 1491, 1496, 1496, 1499, 1504, 1509, 1513, 1513, 1520, 1531, 1545, 1786, 2992, 3001, 3020, 3022, 3024, 3026, 3034, 3039, 3040, 3064, 3064, 3070, 3080, 3085, 3086, 3093, 3115, 3115, 3130, 3131, 3145, 3175, 3531, 3637, 3839
Zero-point energy: 10.466 eV
Entropy at 298.15 K (vibrations below 60 cm^-1 counted as 60): 652.5 J/(mol K)
Rotational constants (GHz): 0.546, 0.177, 0.147

CCN1CC[C@H]([C@@H](NC)NC(=O)OC)S[C@H]1CCO, C12H25N3O3S

44
CCN1CC[C@H]([C@@H](NC)NC(=O)OC)S[C@H]1CCO C12H25N3O3S
H 3.032 0.911 0.341
H -1.490 2.238 2.523
O -3.048 0.496 3.238
S 0.483 0.077 1.293
H -2.896 1.587 -0.721
H -3.404 -1.784 2.004
O -3.125 0.026 1.030
C 4.487 -0.653 0.030
H 0.123 -2.739 0.922
C -3.951 -1.093 1.368
H 1.889 0.346 -2.601
C 1.269 0.015 -1.768
N -1.882 1.750 1.738
C -2.705 0.732 2.105
H 2.238 -3.781 0.097
O 1.924 -3.239 -1.880
H -0.129 1.620 -2.023
N -2.228 2.340 -0.610
H 5.339 -0.009 0.245
H 4.775 -1.365 -0.742
H 2.195 -1.498 1.073
H 0.584 -0.735 -2.165
H -4.846 -0.761 1.887
H -3.640 3.781 -1.123
C -1.288 1.960 0.415
C 0.595 -2.397 -0.000
C -2.928 3.585 -0.326
H 4.263 -1.210 0.940
H -0.206 -2.135 -0.693
H 2.338 -2.368 -1.788
C 1.420 -3.533 -0.592
H -0.602 2.798 0.560
H -2.208 4.403 -0.311
H -4.206 -1.561 0.424
N 2.158 -0.645 -0.807
H -1.158 0.004 -0.455
C 3.307 0.184 -0.432
H -3.461 3.578 0.630
C 1.448 -1.179 0.346
H 0.798 -4.422 -0.694
H 1.141 1.970 -0.850
H 3.596 0.748 -1.319
C -0.467 0.769 -0.094
C 0.468 1.191 -1.218

Vibrational wavenumbers, cm⁻¹: 25, 35, 48, 53, 62, 70, 96, 106, 124, 136, 148, 155, 170, 192, 208, 225, 241, 260, 267, 276, 301, 317, 362, 378, 392, 420, 435, 449, 478, 490, 518, 560, 609, 648, 683, 711, 743, 757, 775, 783, 803, 812, 869, 874, 914, 925, 946, 964, 980, 1028, 1047, 1060, 1080, 1095, 1107, 1109, 1120, 1132, 1139, 1152, 1163, 1174, 1189, 1191, 1202, 1214, 1223, 1231, 1262, 1273, 1289, 1293, 1320, 1334, 1345, 1358, 1375, 1388, 1394, 1397, 1400, 1412, 1423, 1425, 1455, 1470, 1471, 1484, 1485, 1495, 1496, 1500, 1500, 1503, 1507, 1510, 1514, 1517, 1519, 1533, 1801, 2978, 2999, 3004, 3030, 3043, 3046, 3047, 3053, 3064, 3066, 3072, 3075, 3081, 3090, 3090, 3096, 3104, 3120, 3125, 3128, 3152, 3173, 3535, 3642, 3656
Zero-point energy: 10.499 eV
Entropy at 298.15 K (vibrations below 60 cm^-1 counted as 60): 639.6 J/(mol K)
Rotational constants (GHz): 0.531, 0.211, 0.186

CCN1CC[C@H](/C=C(/c2cnncn2)C(C)C)SC1, C14H22N4S

41
CCN1CC[C@H](/C=C(/c2cnncn2)C(C)C)SC1 C14H22N4S
H 0.559 -0.901 -2.290
C -0.151 -0.142 0.218
H 2.844 5.590 -2.256
H 3.465 1.096 -0.716
C -1.849 -2.233 0.593
H 0.556 -0.812 -0.268
C -0.304 3.991 -1.304
C 2.927 0.310 -1.245
H 0.284 0.319 -3.520
H -1.269 3.563 -1.070
H 2.573 -0.412 -0.509
H 1.759 -0.649 -3.556
H 0.488 -2.350 1.800
C 1.050 -0.145 -2.899
C 0.844 3.189 -1.444
H -1.116 -2.905 0.116
H 2.239 1.607 -2.760
C 0.024 1.267 -0.242
H -3.415 -4.683 3.346
H 1.019 0.051 2.000
S -1.829 -0.651 -0.271
H 3.629 -0.201 -1.904
C 1.781 0.906 -2.063
C 0.833 1.729 -1.211
H -0.581 1.981 0.309
C 1.929 5.092 -1.968
C -3.296 -3.791 2.732
H -1.463 -3.283 3.707
C 0.003 -0.251 1.732
H -0.071 -1.669 3.331
H -1.235 -4.193 2.217
N 0.876 5.881 -1.806
N -1.605 -2.114 2.017
C -1.831 -3.394 2.687
C -0.243 -1.657 2.255
H -3.695 -4.022 1.746
H -2.844 -2.634 0.417
H -0.693 0.439 2.212
H -3.889 -2.988 3.164
N 1.982 3.764 -1.816
N -0.284 5.301 -1.480

Vibrational wavenumbers, cm⁻¹: 29, 31, 39, 57, 73, 82, 99, 118, 160, 164, 198, 208, 210, 229, 245, 257, 275, 285, 332, 361, 369, 384, 407, 425, 433, 462, 469, 523, 576, 645, 668, 686, 737, 776, 784, 811, 816, 820, 889, 900, 914, 930, 935, 943, 969, 977, 984, 990, 1000, 1022, 1049, 1065, 1096, 1104, 1128, 1137, 1144, 1150, 1157, 1172, 1200, 1205, 1220, 1243, 1266, 1269, 1298, 1316, 1322, 1334, 1341, 1352, 1365, 1382, 1389, 1395, 1406, 1413, 1418, 1429, 1434, 1472, 1474, 1475, 1492, 1494, 1500, 1502, 1506, 1509, 1515, 1520, 1550, 1590, 1689, 2900, 2921, 2931, 3029, 3036, 3040, 3049, 3070, 3071, 3080, 3083, 3097, 3111, 3114, 3117, 3119, 3126, 3129, 3133, 3138, 3199, 3201
Zero-point energy: 9.539 eV
Entropy at 298.15 K (vibrations below 60 cm^-1 counted as 60): 601.8 J/(mol K)
Rotational constants (GHz): 0.763, 0.149, 0.139

CCN1CC[C@H](/C=C(\c2cnncn2)C(C)C)SC1, C14H22N4S

41
CCN1CC[C@H](/C=C(\c2cnncn2)C(C)C)SC1 C14H22N4S
N -1.336 -0.441 -4.475
H -3.780 1.435 0.658
H 1.781 0.331 1.523
H -3.369 -0.417 -4.296
C -0.190 0.432 -2.706
C -3.688 2.141 -0.166
H 1.903 -1.180 3.267
H 2.436 -1.966 -0.395
H 2.067 0.462 -0.207
C 2.531 -1.478 0.579
H -1.836 2.962 0.507
C 2.456 -2.078 2.965
C 0.809 -2.901 1.407
H 2.090 -2.891 3.595
H 0.702 -3.325 0.408
H 0.104 -0.996 -0.651
C 0.207 -0.481 0.306
H -4.256 3.039 0.081
H 0.772 0.703 -2.291
C -1.380 0.672 -1.999
C 1.686 -0.202 0.575
C -1.366 1.280 -0.650
C -0.614 0.767 0.336
N 2.162 -2.465 1.588
N -2.539 0.386 -2.582
N -0.170 -0.116 -3.910
C -2.223 2.507 -0.408
H 3.582 -1.226 0.703
C -2.096 3.527 -1.537
H 4.329 -1.001 2.710
H -0.630 1.275 1.297
H -1.056 3.801 -1.714
H 4.501 -2.752 2.866
H -2.511 3.135 -2.466
S -0.475 -1.593 1.585
C 3.940 -1.885 3.212
H -2.648 4.433 -1.286
H 4.121 -1.758 4.279
H -4.123 1.687 -1.054
H 0.553 -3.659 2.144
C -2.443 -0.163 -3.798

Vibrational wavenumbers, cm⁻¹: 26, 31, 38, 50, 55, 76, 89, 133, 155, 160, 181, 222, 226, 242, 254, 275, 282, 330, 346, 362, 364, 388, 429, 440, 450, 456, 497, 544, 600, 638, 656, 678, 686, 726, 770, 799, 810, 821, 872, 884, 898, 921, 934, 938, 973, 975, 984, 990, 1003, 1020, 1034, 1066, 1080, 1096, 1119, 1138, 1141, 1145, 1146, 1178, 1186, 1211, 1218, 1244, 1265, 1279, 1291, 1305, 1314, 1329, 1340, 1344, 1357, 1373, 1387, 1394, 1401, 1404, 1415, 1424, 1425, 1467, 1472, 1476, 1490, 1493, 1501, 1505, 1510, 1513, 1521, 1526, 1548, 1590, 1689, 2986, 3022, 3028, 3033, 3035, 3038, 3045, 3048, 3052, 3063, 3076, 3106, 3110, 3112, 3115, 3120, 3122, 3128, 3129, 3138, 3191, 3203
Zero-point energy: 9.542 eV
Entropy at 298.15 K (vibrations below 60 cm^-1 counted as 60): 600.4 J/(mol K)
Rotational constants (GHz): 0.585, 0.186, 0.165

CCN1CC[C@H](/C=C/[C@H]2O[C@H](F)[C@@]2(F)CN)[C@@H](CCO)C1, C15H26F2N2O2

47
CCN1CC[C@H](/C=C/[C@H]2O[C@H](F)[C@@]2(F)CN)[C@@H](CCO)C1 C15H26F2N2O2
H -3.243 -1.932 2.904
H 4.727 0.869 -2.799
N -0.370 0.416 -3.003
O 0.430 1.166 3.818
H 2.711 -1.280 -0.968
C -0.522 0.177 -4.432
H -2.390 0.119 -2.588
F 0.100 1.289 6.077
C 0.290 -0.728 2.250
O 3.940 0.391 -2.532
C 0.214 0.106 1.213
H -1.398 1.172 -0.622
N -2.398 -1.824 3.447
H 1.001 -1.166 -2.687
H -2.226 0.197 2.973
C 0.094 -0.323 -0.215
H -1.389 -1.326 -2.379
H 0.375 0.562 -4.917
H -1.238 1.965 4.773
H -2.061 -0.405 -0.190
H -2.486 -2.417 4.261
H 4.662 0.241 -0.597
H -1.725 0.757 -6.115
C 0.931 -0.069 -2.560
C -0.503 1.165 4.859
H 2.614 -0.237 0.440
C -0.904 -0.282 4.549
H -1.734 1.921 -4.783
C 2.579 -0.241 -0.651
H -3.008 -0.070 4.538
H 1.190 -0.756 4.196
C 1.207 0.264 -1.097
H 0.291 -1.801 2.097
C -2.230 -0.439 3.859
C -1.421 -0.229 -2.234
C 0.362 -0.284 3.663
H 3.603 1.628 -0.898
H 0.166 -1.417 -0.264
C -1.274 0.094 -0.759
C -1.739 0.860 -5.031
H -2.673 0.429 -4.675
H 1.177 1.355 -0.989
F -0.852 -1.133 5.626
H 0.213 1.176 1.402
C 3.765 0.570 -1.129
H -0.558 -0.905 -4.644
H 1.700 0.374 -3.188

Vibrational wavenumbers, cm⁻¹: 8, 16, 31, 40, 63, 68, 72, 114, 119, 135, 148, 155, 159, 221, 229, 237, 242, 252, 255, 266, 276, 300, 311, 354, 359, 380, 392, 420, 432, 473, 480, 507, 528, 546, 589, 617, 712, 729, 794, 814, 824, 850, 852, 856, 868, 913, 938, 944, 956, 972, 985, 991, 1003, 1039, 1040, 1066, 1075, 1089, 1098, 1108, 1111, 1117, 1127, 1130, 1136, 1149, 1160, 1169, 1187, 1200, 1210, 1214, 1232, 1245, 1258, 1261, 1289, 1290, 1307, 1314, 1319, 1328, 1335, 1338, 1340, 1359, 1369, 1379, 1381, 1385, 1394, 1399, 1408, 1412, 1419, 1439, 1451, 1460, 1479, 1482, 1494, 1498, 1501, 1502, 1510, 1522, 1526, 1660, 1722, 2883, 2891, 2919, 2991, 2996, 3002, 3010, 3025, 3027, 3045, 3047, 3056, 3068, 3076, 3077, 3086, 3094, 3098, 3121, 3124, 3128, 3141, 3170, 3520, 3607, 3854
Zero-point energy: 11.114 eV
Entropy at 298.15 K (vibrations below 60 cm^-1 counted as 60): 657.7 J/(mol K)
Rotational constants (GHz): 0.480, 0.129, 0.110